**Computed heats of reaction (isolated molecules, 298.15 K, from a machine-learned potential, ±0.03 eV)**

| reaction | type | reaction enthalpy (eV) |
| --- | --- | --- |
| CC(=O)NC1CCCC(Br)O1 + ClCl = CC(=O)NC1(Cl)CCCC(Br)O1 + Cl | chlorination of a saturated carbon | -1.273 |
| CC(=O)NC1CCCC(Br)O1 + N = CC(=O)NC1CCCC(N)O1 + Br | exchange of bromine for amino | -0.009 |
| CC(=O)NC1CCCC(Br)O1 + O = CC(=O)O + NC1CCCC(Br)O1 | hydrolysis of the C(=O)-N bond | 0.014 |
| CC(=O)NC1CCCC(Br)O1 + C = CC + O=CNC1CCCC(Br)O1 | exchange of groups with methane | 0.514 |
| CC(=O)NC1CCCC(C)O1 + ClCl = CC(=O)NC1CCCC(CCl)O1 + Cl | chlorination of a saturated carbon | -1.214 |
| CC(=O)NC1CCCC(C)O1 + C = CC + CC1CCCC(NC=O)O1 | exchange of groups with methane | 0.380 |
| CC(=O)NC1CCCC(C)O1 + O = CC(=O)O + CC1CCCC(N)O1 | hydrolysis of the C(=O)-N bond | 0.082 |
| CC(=O)NC1CCCC(C)O1 + ClCl = CC(=O)NC1(Cl)CCCC(C)O1 + Cl | chlorination of a saturated carbon | -1.317 |
| CC(=O)NC1CCCC(C=O)O1 + CO = COC(O)C1CCCC(NC(C)=O)O1 | addition of methanol to the carbonyl group | -0.579 |
| CC(=O)NC1CCCC(C=O)O1 + [H][H] = CC(=O)NC1CCCC(CO)O1 | hydrogenation of the C=O bond | -0.863 |
| CC(=O)NC1CCCC(C=O)O1 + O = CC(=O)O + NC1CCCC(C=O)O1 | hydrolysis of the C(=O)-N bond | 0.084 |
| CC(=O)NC1CCCC(C=O)O1 + OO = CC(=O)NC1CCCC(C(=O)O)O1 + O | oxidation of the C(=O)-H group with hydrogen peroxide | -3.815 |
| CC(=O)NC1CCCC(CN)O1 + ClCl = CC(=O)NC1CCC(Cl)C(CN)O1 + Cl | chlorination of a saturated carbon | -1.288 |
| CC(=O)NC1CCCC(CN)O1 + C = CC(=O)NC1CCCC(C)O1 + CN | exchange of groups with methane | 0.246 |
| CC(=O)NC1CCCC(CN)O1 + O = CC(=O)O + NCC1CCCC(N)O1 | hydrolysis of the C(=O)-N bond | 0.106 |
| CC(=O)NC1CCCC(CN)O1 + ClCl = CC(=O)NC1CCCC(Cl)(CN)O1 + Cl | chlorination of a saturated carbon | -1.505 |
| CC(=O)NC1CCCC(Cc2ccccc2)O1 + ClCl = CC(=O)NC1CCCC(Cc2ccc(Cl)cc2)O1 + Cl | chlorination of the aromatic ring | -1.253 |
| CC(=O)NC1CCCC(Cc2ccccc2)O1 + O = CC(=O)O + NC1CCCC(Cc2ccccc2)O1 | hydrolysis of the C(=O)-N bond | 0.120 |
| CC(=O)NC1CCCC(Cc2ccccc2)O1 + ClCl = CC(=O)NC1CCCC(Cl)(Cc2ccccc2)O1 + Cl | chlorination of a saturated carbon | -1.497 |
| CC(=O)NC1CCCC(Cc2ccccc2)O1 + ClCl = CC(=O)NC1CCCC(Cc2cccc(Cl)c2)O1 + Cl | chlorination of the aromatic ring | -1.261 |
| CC(=O)NC1CCCC(N(C)C)O1 + ClCl = CC(=O)NC1CCCC(Cl)(N(C)C)O1 + Cl | chlorination of a saturated carbon | -1.539 |
| CC(=O)NC1CCCC(N(C)C)O1 + ClCl = CN(C)C1CCCC(NC(=O)CCl)O1 + Cl | chlorination of a saturated carbon | -1.143 |
| CC(=O)NC1CCCC(N(C)C)O1 + O = CC(=O)O + CN(C)C1CCCC(N)O1 | hydrolysis of the C(=O)-N bond | 0.107 |
| CC(=O)NC1CCCC(N(C)C)O1 + C = CC + CN(C)C1CCCC(NC=O)O1 | exchange of groups with methane | 0.410 |
| CC(=O)NC1CCCC(O)O1 + ClCl = CC(=O)NC1(Cl)CCCC(O)O1 + Cl | chlorination of a saturated carbon | -1.314 |
| CC(=O)NC1CCCC(O)O1 = CC(=O)NC1CCCC(=O)O1 + [H][H] | loss of hydrogen from the alcohol | 0.448 |
| CC(=O)NC1CCCC(O)O1 + ClCl = CC(=O)NC1CC(Cl)CC(O)O1 + Cl | chlorination of a saturated carbon | -1.209 |
| CC(=O)NC1CCCC(O)O1 + C = CC + O=CNC1CCCC(O)O1 | exchange of groups with methane | 0.458 |
| CC(=O)NC1CCCC(S)O1 + ClCl = CC(=O)NC1OC(S)CCC1Cl + Cl | chlorination of a saturated carbon | -1.291 |
| CC(=O)NC1CCCC(S)O1 + C = CC + O=CNC1CCCC(S)O1 | exchange of groups with methane | 0.404 |
| CC(=O)NC1CCCC(S)O1 + O = CC(=O)O + NC1CCCC(S)O1 | hydrolysis of the C(=O)-N bond | 0.072 |
| CC(=O)NC1CCCC(S)O1 + ClCl = CC(=O)NC1CCCC(S)(Cl)O1 + Cl | chlorination of a saturated carbon | -1.336 |
| CC(=O)NC1CCCC(c2ccccc2)O1 + ClCl = CC(=O)NC1CCCC(c2ccc(Cl)cc2)O1 + Cl | chlorination of the aromatic ring | -1.266 |
| CC(=O)NC1CCCC(c2ccccc2)O1 + ClCl = CC(=O)NC1(Cl)CCCC(c2ccccc2)O1 + Cl | chlorination of a saturated carbon | -1.421 |
| CC(=O)NC1CCCC(c2ccccc2)O1 + ClCl = O=C(CCl)NC1CCCC(c2ccccc2)O1 + Cl | chlorination of a saturated carbon | -1.148 |
| CC(=O)NC1CCCC(c2ccccc2)O1 + C = CC + O=CNC1CCCC(c2ccccc2)O1 | exchange of groups with methane | 0.389 |
| CC(=O)OC1CCCC(Br)O1 = CC(=O)OC1CCC=CO1 + Br | loss of hydrogen bromide | 0.654 |
| CC(=O)OC1CCCC(Br)O1 + O = CC(=O)O + OC1CCCC(Br)O1 | hydrolysis of the C(=O)-O bond | -0.032 |
| CC(=O)OC1CCCC(Br)O1 + ClCl = CC(=O)OC1CCCC(Cl)(Br)O1 + Cl | chlorination of a saturated carbon | -1.171 |
| CC(=O)OC1CCCC(Br)O1 + ClCl = O=C(CCl)OC1CCCC(Br)O1 + Cl | chlorination of a saturated carbon | -1.008 |
| CC(=O)OC1CCCC(C#N)O1 + O = CC(=O)OC1CCCC(C(N)=O)O1 | addition of water to the C≡N bond | -1.057 |
| CC(=O)OC1CCCC(C#N)O1 + ClCl = CC(=O)OC1OC(C#N)CCC1Cl + Cl | chlorination of a saturated carbon | -1.231 |
| CC(=O)OC1CCCC(C#N)O1 + ClCl = CC(=O)OC1(Cl)CCCC(C#N)O1 + Cl | chlorination of a saturated carbon | -1.232 |
| CC(=O)OC1CCCC(C#N)O1 + C = CC + N#CC1CCCC(OC=O)O1 | exchange of groups with methane | 0.448 |
| CC(=O)OC1CCCC(C(C)(C)C)O1 + O = CC(=O)O + CC(C)(C)C1CCCC(O)O1 | hydrolysis of the C(=O)-O bond | 0.057 |
| CC(=O)OC1CCCC(C(C)(C)C)O1 + ClCl = CC(=O)OC1OC(C(C)(C)C)CCC1Cl + Cl | chlorination of a saturated carbon | -1.286 |
| CC(=O)OC1CCCC(C(C)(C)C)O1 + ClCl = CC(=O)OC1(Cl)CCCC(C(C)(C)C)O1 + Cl | chlorination of a saturated carbon | -1.289 |
| CC(=O)OC1CCCC(C(C)(C)C)O1 + C = CC + CC(=O)OC1CCCC(C(C)C)O1 | exchange of groups with methane | 0.212 |